Calculated forces (±0.2 kcal/mol/Å), one bond to hydrogen stretched or pressed. Atoms in the order of the SMILES, hydrogens last

| molecule | bond | relaxed length (Å) | length (Å) | force on H, away from its neighbour (kcal/mol/Å) | energy above the relaxed shape (kcal/mol) |
| --- | --- | --- | --- | --- | --- |
| O=C(O)C[C@H]1C=CC2=CC=C[C@@H]21 | C5–H16 | 1.093 | 1.421 | -98.7 | 22.1 |
| C#C/C=C\c1cccc(CC=C)c1 | C4–H16 | 1.084 | 1.192 | -63.1 | 3.8 |
| CN(C)c1cccc(S)c1 | C1–H13 | 1.087 | 1.000 | 87.2 | 3.5 |
| C[C@H](CC#N)OS(C)(=O)=O | C1–H13 | 1.089 | 1.199 | -61.6 | 3.7 |